Calculated proton affinities of CC(=O)NN1CCCCC1 (gas phase, 298.15 K, ±2 kJ/mol):

ion formed: atom; proton affinity (kJ/mol)
- CC(=O)N[NH+]1CCCCC1: N; 947.7
- CC(=[OH+])NN1CCCCC1: O; 910.4